# Computed electron affinities of radicals (isolated molecules, 298.15 K, ±0.5 kcal/mol)

radical                           anion                              electron affinity (kcal/mol)
N[N]C1CCC(N)CC1                   N[N-]C1CCC(N)CC1                   4.8
[NH]C1CCC(NN)CC1                  [NH-]C1CCC(NN)CC1                  22.2
CCCC#C[CH]C(N)=O                  CCCC#C[CH-]C(N)=O                  41.2
C#CCOC(=O)[CH]F                   C#CCOC(=O)[CH-]F                   42.6
[CH2]C(=O)CC(OC)(OC)c1ccc(OC)cc1  [CH2-]C(=O)CC(OC)(OC)c1ccc(OC)cc1  45.6
CCC1CCCCC1[O]                     CCC1CCCCC1[O-]                     46.9
COc1ccc(C([CH]C(C)=O)(OC)OC)cc1   COc1ccc(C([CH-]C(C)=O)(OC)OC)cc1   49.7
COC(=O)c1cccc([S])c1              COC(=O)c1cccc([S-])c1              59.8
[CH2]S(=O)(=O)c1cc(CO)on1         [CH2-]S(=O)(=O)c1cc(CO)on1         62.6
CS(=O)(=O)c1cc(C[O])on1           CS(=O)(=O)c1cc(C[O-])on1           65.5
CCCC#CCC([NH])=O                  CCCC#CCC([NH-])=O                  69.7
[C]#CCOC(=O)CF                    [C-]#CCOC(=O)CF                    81.0